Conformers, calculated (gas phase, atoms numbered as in the SMILES, hydrogens last, ±0.4 kJ/mol)

**C#CCNC(=O)CCC#N**

conformer	shape	energy above the lowest (kJ/mol)
1	C2-C3-N4-C5 -179°; C3-N4-C5-O6 1°; N4-C5-C7-C8 -163°; C5-C7-C8-C9 -178°	0.0
2	C2-C3-N4-C5 172°; C3-N4-C5-O6 0°; N4-C5-C7-C8 179°; C5-C7-C8-C9 179°	0.0
3	C2-C3-N4-C5 -177°; C3-N4-C5-O6 4°; N4-C5-C7-C8 133°; C5-C7-C8-C9 -70°	0.6
4	C2-C3-N4-C5 124°; C3-N4-C5-O6 3°; N4-C5-C7-C8 170°; C5-C7-C8-C9 179°	0.8
5	C2-C3-N4-C5 -156°; C3-N4-C5-O6 2°; N4-C5-C7-C8 139°; C5-C7-C8-C9 -71°	0.8

**C=C[C@@H](CC(N)=O)C(=O)NCCN**

conformer	shape	energy above the lowest (kJ/mol)
1	C1-C2-C3-C4 111°; C2-C3-C4-C5 177°; C3-C4-C5-N6 -124°; C4-C5-N6-H20 10°; C2-C3-C8-O9 -48°; hydrogen bond N13-H···O7 2.19 Å	0.0
2	C1-C2-C3-C4 111°; C2-C3-C4-C5 -168°; C3-C4-C5-N6 -119°; C4-C5-N6-H20 33°; C2-C3-C8-O9 -30°; hydrogen bond N6-H···N13 2.13 Å; hydrogen bond N13-H···O9 2.23 Å	2.2
3	C1-C2-C3-C4 128°; C2-C3-C4-C5 59°; C3-C4-C5-N6 87°; C4-C5-N6-H20 -172°; C2-C3-C8-O9 -154°; hydrogen bond N6-H···O9 2.07 Å	2.3
4	C1-C2-C3-C4 128°; C2-C3-C4-C5 58°; C3-C4-C5-N6 86°; C4-C5-N6-H20 -173°; C2-C3-C8-O9 -152°; hydrogen bond N6-H···O9 2.06 Å	2.3
5	C1-C2-C3-C4 110°; C2-C3-C4-C5 -171°; C3-C4-C5-N6 -153°; C4-C5-N6-H20 5°; C2-C3-C8-O9 -38°; hydrogen bond N10-H···O7 2.21 Å	11.4

**C=C[C@@H](CCN)C(=O)NCCc1ccccc1**

conformer	shape	energy above the lowest (kJ/mol)
1	C1-C2-C3-C4 -128°; C2-C3-C4-C5 44°; C3-C4-C5-N6 74°; C4-C5-N6-H26 -174°; C2-C3-C7-O8 104°; hydrogen bond N9-H···N6 1.88 Å	0.0
2	C1-C2-C3-C4 117°; C2-C3-C4-C5 -179°; C3-C4-C5-N6 60°; C4-C5-N6-H26 159°; C2-C3-C7-O8 -75°	5.3
3	C1-C2-C3-C4 115°; C2-C3-C4-C5 30°; C3-C4-C5-N6 65°; C4-C5-N6-H26 75°; C2-C3-C7-O8 120°; hydrogen bond N9-H···N6 1.96 Å	8.6
4	C1-C2-C3-C4 120°; C2-C3-C4-C5 -64°; C3-C4-C5-N6 -175°; C4-C5-N6-H26 -178°; C2-C3-C7-O8 -124°	12.1

**C=C[C@@H](CS(C)(=O)=O)C(=O)NCC(C)=O**

conformer	shape	energy above the lowest (kJ/mol)
1	C1-C2-C3-C4 109°; C2-C3-C4-S5 -139°; C3-C4-S5-C6 -151°; C2-C3-C9-O10 -29°; C3-C9-N11-C12 160°; hydrogen bond N11-H···O8 1.94 Å	0.0
2	C1-C2-C3-C4 126°; C2-C3-C4-S5 70°; C3-C4-S5-C6 109°; C2-C3-C9-O10 -159°; C3-C9-N11-C12 -180°	1.2
3	C1-C2-C3-C4 126°; C2-C3-C4-S5 69°; C3-C4-S5-C6 109°; C2-C3-C9-O10 -159°; C3-C9-N11-C12 168°	6.7
4	C1-C2-C3-C4 112°; C2-C3-C4-S5 -174°; C3-C4-S5-C6 -86°; C2-C3-C9-O10 -62°; C3-C9-N11-C12 23°	8.5